**Vibrations (calculated, isolated molecules, harmonic)**

COOC(=O)Cc1ccc(F)cc1, C9H9FO3

Frequencies (harmonic, cm-1): 20, 24, 59, 101, 121, 185, 203, 266, 326, 354, 388, 421, 424, 456, 486, 522, 636, 646, 706, 737, 812, 832, 850, 855, 877, 924, 961, 966, 980, 1036, 1037, 1101, 1123, 1179, 1179, 1220, 1224, 1262, 1267, 1316, 1324, 1350, 1451, 1453, 1480, 1482, 1514, 1553, 1645, 1659, 1833, 3042, 3080, 3129, 3141, 3150, 3186, 3190, 3217, 3217
Zero-point energy: 104.6 kcal/mol
Entropy at 298.15 K (vibrations below 60 cm^-1 counted as 60): 458.7 J/(mol K)
Rotational constants (GHz): 1.603, 0.395, 0.380

COOC(=O)Cc1ccc(N)cc1, C9H11NO3

Frequencies (harmonic, cm-1): 19, 27, 54, 100, 121, 178, 201, 261, 280, 320, 345, 386, 404, 416, 454, 489, 520, 622, 641, 653, 711, 748, 810, 830, 851, 854, 868, 921, 955, 963, 974, 1035, 1038, 1088, 1118, 1145, 1179, 1201, 1220, 1228, 1265, 1307, 1317, 1348, 1362, 1452, 1473, 1479, 1480, 1515, 1559, 1635, 1657, 1675, 1831, 3041, 3078, 3127, 3138, 3149, 3170, 3171, 3186, 3189, 3568, 3671
Zero-point energy: 120.2 kcal/mol
Entropy at 298.15 K (vibrations below 60 cm^-1 counted as 60): 467.8 J/(mol K)
Rotational constants (GHz): 1.570, 0.412, 0.394

COOC(=O)Cc1ccncc1, C8H9NO3

Frequencies (harmonic, cm-1): 17, 21, 66, 108, 132, 204, 233, 291, 334, 383, 385, 470, 496, 536, 647, 678, 733, 773, 816, 856, 880, 886, 930, 965, 982, 1005, 1009, 1037, 1093, 1099, 1118, 1179, 1219, 1231, 1243, 1252, 1276, 1331, 1375, 1447, 1453, 1480, 1482, 1514, 1532, 1613, 1646, 1835, 3043, 3082, 3131, 3144, 3152, 3174, 3177, 3194, 3201
Zero-point energy: 102.3 kcal/mol
Entropy at 298.15 K (vibrations below 60 cm^-1 counted as 60): 440.3 J/(mol K)
Rotational constants (GHz): 1.842, 0.524, 0.506